Proton affinities (calculated, gas phase, 298.15 K, ±2 kJ/mol)

**CC(=O)OCN(C)N=O**

| ion formed | atom | proton affinity (kJ/mol) |
| --- | --- | --- |
| CC(=[OH+])OCN(C)N=O | O | 843.0 |

**CP(C)CC(C=O)=NO**

| ion formed | atom | proton affinity (kJ/mol) |
| --- | --- | --- |
| C[PH+](C)CC(C=O)=NO | P | 947.2 |
| CP(C)CC(C=O)=[NH+]O | N | 851.6 |

**CC(C)(C)CC(=O)NO**

| ion formed | atom | proton affinity (kJ/mol) |
| --- | --- | --- |
| CC(C)(C)CC(=[OH+])NO | O | 874.3 |

**NS(=O)(=O)c1ncns1**

| ion formed | atom | proton affinity (kJ/mol) |
| --- | --- | --- |
| NS(=O)(=O)c1[nH+]cns1 | N | 844.6 |
| NS(=O)(=O)c1nc[nH+]s1 | N | 825.5 |
| NS(=O)(=[OH+])c1ncns1 | O | 764.7 |

**CCC(Br)C#N**

| ion formed | atom | proton affinity (kJ/mol) |
| --- | --- | --- |
| CCC(Br)C#[NH+] | N | 777.2 |

**CC(=O)ON1C=CCC1**

| ion formed | atom | proton affinity (kJ/mol) |
| --- | --- | --- |
| CC(=O)O[NH+]1C=CCC1 | N | 919.3 |
| CC(=O)[OH+]N1C=CCC1 | O | 766.0 |